**Tautomers (calculated, gas phase, 298.15 K, ±1 kcal/mol)**

tautomer A                                    tautomer B                                       ΔH (A to B) (kcal/mol)  ΔG (A to B) (kcal/mol)
CC(=O)C1c2nnc([Si](C)(C)CCN)nc2CCC1(C)C(=O)O  CC(=O)C1=C2NN=C([Si](C)(C)CCN)N=C2CCC1(C)C(=O)O  2.6                     3.0
CC(=O)C1c2nnc([Si](C)(C)CCN)nc2CCC1(C)C(=O)O  C=C(O)C1c2nnc([Si](C)(C)CCN)nc2CCC1(C)C(=O)O     12.1                    13.4
CC(=O)C1c2nnc([Si](C)(C)CCN)nc2CCC1(C)C(=O)O  C=C(O)C1=C2NN=C([Si](C)(C)CCN)N=C2CCC1(C)C(=O)O  16.2                    17.3
CC(=O)C1c2nnc([Si](C)(C)CCN)nc2CCC1(C)C(=O)O  CC(O)=C1c2nnc([Si](C)(C)CCN)nc2CCC1(C)C(=O)O     2.9                     3.5